## Reaction enthalpies from bond strengths, computed (gas phase, 298.15 K, bond dissociation enthalpies in kcal/mol, machine-learned potential, ±0.5 kcal/mol)

N#CCCNC(=O)CC(F)(F)F + [H][H] -> CCNC(=O)CC(F)(F)F + C#N; broken C-C in N#CCCNC(=O)CC(F)(F)F 122.0, H-H in [H][H] 104.1; formed C-H in CCNC(=O)CC(F)(F)F 102.5, C-H in C#N 126.3; ΔH 226.1 - 228.8 = -2.7 kcal/mol

C=C(C)C=NC + F -> C=C(C)C=NCF + [H][H]; broken C-H in C=C(C)C=NC 84.4, F-H in F 136.3; formed C-F in C=C(C)C=NCF 100.3, H-H in [H][H] 104.1; ΔH 220.7 - 204.4 = 16.3 kcal/mol

CC(=O)Oc1nccc(C#N)n1 + S -> N#Cc1ccnc(S)n1 + CC(=O)O; broken C-O in CC(=O)Oc1nccc(C#N)n1 101.3, S-H in S 90.9; formed C-S in N#Cc1ccnc(S)n1 88.0, O-H in CC(=O)O 109.3; ΔH 192.2 - 197.3 = -5.1 kcal/mol

CP(C)C(C=O)CCF + F -> CP(C)C(C=O)CC(F)F + [H][H]; broken C-H in CP(C)C(C=O)CCF 100.0, F-H in F 136.3; formed C-F in CP(C)C(C=O)CC(F)F 121.4, H-H in [H][H] 104.1; ΔH 236.3 - 225.5 = 10.8 kcal/mol